Calculated positions (Å) and forces (kJ/mol/Å, ±0.9), a distorted molecule. Atoms in the order of the SMILES, hydrogens last

CC(=O)CC[C@H](N=O)[S@](C)=O

Energy above the relaxed shape: 98.4 kJ/mol

22
positions, forces
C -3.268 0.175 1.476 -211.7 0.0 -77.1
C -2.094 0.455 0.580 -17.3 -33.6 559.8
O -2.191 0.457 -0.573 0.0 16.6 -479.1
C -0.821 0.673 1.374 172.0 -272.5 -351.8
C 0.349 1.012 0.381 4.1 133.3 84.9
C 0.746 -0.114 -0.525 -54.7 -164.1 52.4
N 1.236 -1.367 0.145 140.1 47.6 294.3
O 1.769 -1.207 1.294 -169.0 -2.7 -337.6
S 2.112 0.395 -1.587 257.5 201.0 85.7
C 2.503 -1.069 -2.458 -112.3 -228.3 -104.1
O 3.328 0.699 -0.697 -195.6 -47.3 -112.8
H -3.172 -0.727 2.048 52.1 -59.8 20.8
H -3.416 0.953 2.243 -9.1 -5.1 -55.8
H -4.188 -0.008 0.817 110.9 66.1 102.1
H -0.914 1.430 2.036 -44.8 228.4 211.9
H -0.588 -0.267 1.924 -21.3 62.2 -23.9
H 1.254 1.223 0.993 -54.4 24.1 -43.8
H 0.048 1.943 -0.222 58.7 -134.8 75.2
H -0.062 -0.485 -1.173 26.9 31.6 2.1
H 1.517 -1.418 -2.934 130.3 42.1 49.1
H 3.244 -0.914 -3.283 -60.4 26.8 95.9
H 2.825 -1.881 -1.769 -2.1 68.2 -47.9